# Bond lengths and angles, computed (isolated molecules, atoms numbered as in the SMILES, hydrogens last)

## C#CC[C@H](O)/C=C\C(=O)Oc1ccccc1

bond: length (Å)
C1#C2: 1.205
C2-C3: 1.460
C3-C4: 1.524
C4-O5: 1.412
C4-C6: 1.513
C6=C7: 1.338
C7-C8: 1.472
C8=O9: 1.208
C8-O10: 1.354
O10-C11: 1.396
C11:C12: 1.384
C12:C13: 1.391
C13:C14: 1.390
C14:C15: 1.392
C15:C16: 1.389
C16:C11: 1.385

angle: value (degrees)
C1-C2-C3: 178.0
C2-C3-C4: 112.1
C3-C4-O5: 106.0
C3-C4-C6: 111.0
O5-C4-C6: 112.1
C4-C6-C7: 126.4
C6-C7-C8: 123.6
C7-C8-O9: 126.7
C7-C8-O10: 110.0
O9-C8-O10: 123.3
C8-O10-C11: 117.5
O10-C11-C12: 117.5
O10-C11-C16: 120.5
C12-C11-C16: 121.9

## Cc1ccc(COC(=O)OCC(N)=O)cc1

bond: length (Å)
C1-C2: 1.502
C2:C3: 1.395
C3:C4: 1.389
C4:C5: 1.394
C5-C6: 1.497
C6-O7: 1.450
O7-C8: 1.328
C8=O9: 1.202
C8-O10: 1.338
O10-C11: 1.431
C11-C12: 1.514
C12-N13: 1.349
C12=O14: 1.215
C5:C15: 1.393
C15:C16: 1.390
C16:C2: 1.394

angle: value (degrees)
C1-C2-C3: 120.8
C1-C2-C16: 120.9
C3-C2-C16: 118.3
C2-C3-C4: 120.8
C3-C4-C5: 120.6
C4-C5-C6: 120.1
C4-C5-C15: 118.9
C6-C5-C15: 121.0
C5-C6-O7: 111.3
C6-O7-C8: 114.8
O7-C8-O9: 127.1
O7-C8-O10: 107.7
O9-C8-O10: 125.2
C8-O10-C11: 114.5

## C=CO[C@H](/C=C/CCO)CC(=O)O

bond: length (Å)
C1=C2: 1.334
C2-O3: 1.355
O3-C4: 1.424
C4-C5: 1.502
C5=C6: 1.331
C6-C7: 1.496
C7-C8: 1.529
C8-O9: 1.417
C4-C10: 1.517
C10-C11: 1.506
C11=O12: 1.202
C11-O13: 1.347

angle: value (degrees)
C1-C2-O3: 128.4
C2-O3-C4: 117.7
O3-C4-C5: 112.7
O3-C4-C10: 105.3
C5-C4-C10: 111.6
C4-C5-C6: 124.0
C5-C6-C7: 124.7
C6-C7-C8: 110.2
C7-C8-O9: 112.7
C4-C10-C11: 111.6
C10-C11-O12: 125.3
C10-C11-O13: 111.8
O12-C11-O13: 122.9

## CCC(Br)Br

bond: length (Å)
C1-C2: 1.522
C2-C3: 1.512
C3-Br4: 1.939
C3-Br5: 1.937

angle: value (degrees)
C1-C2-C3: 112.7
C2-C3-Br4: 111.7
C2-C3-Br5: 110.6
Br4-C3-Br5: 109.9

## N#C[C@H]1C[C@@H](N)[C@H](O)[C@H](S(N)(=O)=O)N1

bond: length (Å)
N1#C2: 1.156
C2-C3: 1.468
C3-C4: 1.527
C4-C5: 1.524
C5-N6: 1.454
C5-C7: 1.523
C7-O8: 1.408
C7-C9: 1.535
C9-S10: 1.822
S10-N11: 1.644
S10=O12: 1.436
S10=O13: 1.431
C9-N14: 1.434
N14-C3: 1.467

angle: value (degrees)
N1-C2-C3: 179.0
C2-C3-C4: 110.7
C2-C3-N14: 107.8
C4-C3-N14: 109.6
C3-C4-C5: 111.0
C4-C5-N6: 109.2
C4-C5-C7: 108.6
N6-C5-C7: 107.5
C5-C7-O8: 112.8
C5-C7-C9: 111.5
O8-C7-C9: 113.6
C7-C9-S10: 113.0
C7-C9-N14: 110.3
S10-C9-N14: 112.8

## C/C(=C/[N+](=O)[O-])CC#N

bond: length (Å)
C1-C2: 1.497
C2=C3: 1.337
C3-N4: 1.447
N4=O5: 1.223
N4-O6: 1.227
C2-C7: 1.514
C7-C8: 1.464
C8#N9: 1.155

angle: value (degrees)
C1-C2-C3: 118.1
C1-C2-C7: 117.9
C3-C2-C7: 124.0
C2-C3-N4: 125.1
C3-N4-O5: 115.8
C3-N4-O6: 119.4
O5-N4-O6: 124.8
C2-C7-C8: 112.7
C7-C8-N9: 179.8